Calculated conformers (isolated molecules, atoms numbered as in the SMILES, hydrogens last, machine-learned potential, ±0.4 kJ/mol):

Nc1ccc([C@H](O)[C@@H](O)C[C@@H]2CO2)cc1:

conformer: shape | energy above the lowest (kJ/mol)
1: H16-N1-C2-C3 156°; C4-C5-C6-O7 -137°; C5-C6-O7-H21 58°; C5-C6-C8-O9 174°; C6-C8-O9-H23 -43°; hydrogen bond O9-H···O7 2.11 Å | 0.00
2: H16-N1-C2-C3 156°; C4-C5-C6-O7 -137°; C5-C6-O7-H21 -165°; C5-C6-C8-O9 173°; C6-C8-O9-H23 163°; hydrogen bond O7-H···O9 2.10 Å; hydrogen bond O9-H···O13 1.99 Å | 1.18
3: H16-N1-C2-C3 27°; C4-C5-C6-O7 45°; C5-C6-O7-H21 -165°; C5-C6-C8-O9 173°; C6-C8-O9-H23 163°; hydrogen bond O7-H···O9 2.10 Å; hydrogen bond O9-H···O13 2.01 Å | 2.10
4: H16-N1-C2-C3 156°; C4-C5-C6-O7 -136°; C5-C6-O7-H21 57°; C5-C6-C8-O9 177°; C6-C8-O9-H23 -46°; hydrogen bond O9-H···O7 2.16 Å | 6.08
5: H16-N1-C2-C3 -27°; C4-C5-C6-O7 25°; C5-C6-O7-H21 54°; C5-C6-C8-O9 -69°; C6-C8-O9-H23 159°; hydrogen bond O9-H···O13 2.02 Å | 8.61

CC(=O)O[C@H]1CCCC[C@H]1C=O:

1: C1-C2-O4-C5 178°; C2-O4-C5-C6 148°; C9-C10-C11-O12 9°; O4 on C5 axial; C11 on C10 equatorial | 0.00
2: C1-C2-O4-C5 173°; C2-O4-C5-C6 87°; C9-C10-C11-O12 140°; O4 on C5 axial; C11 on C10 equatorial | 2.49
3: C1-C2-O4-C5 -179°; C2-O4-C5-C6 82°; C9-C10-C11-O12 -10°; O4 on C5 equatorial; C11 on C10 axial | 3.48
4: C1-C2-O4-C5 177°; C2-O4-C5-C6 156°; C9-C10-C11-O12 -111°; O4 on C5 equatorial; C11 on C10 axial | 9.21